Conformers (calculated, isolated molecules, atoms numbered as in the SMILES, hydrogens last, machine-learned potential, ±0.4 kJ/mol)

CC(=O)OCOC(=O)NCCN

{"conformer": "1", "shape": "C1-C2-O4-C5 -177°; C2-O4-C5-O6 82°; O4-C5-O6-C7 86°; C5-O6-C7-O8 6°; O6-C7-N9-C10 179°", "relative_energy_kj_per_mol": 0.00}
{"conformer": "2", "shape": "C1-C2-O4-C5 -179°; C2-O4-C5-O6 81°; O4-C5-O6-C7 82°; C5-O6-C7-O8 7°; O6-C7-N9-C10 179°", "relative_energy_kj_per_mol": 3.53}
{"conformer": "3", "shape": "C1-C2-O4-C5 177°; C2-O4-C5-O6 -82°; O4-C5-O6-C7 -177°; C5-O6-C7-O8 3°; O6-C7-N9-C10 -175°", "relative_energy_kj_per_mol": 6.78}
{"conformer": "4", "shape": "C1-C2-O4-C5 -178°; C2-O4-C5-O6 80°; O4-C5-O6-C7 84°; C5-O6-C7-O8 5°; O6-C7-N9-C10 -173°", "relative_energy_kj_per_mol": 6.87}
{"conformer": "5", "shape": "C1-C2-O4-C5 -178°; C2-O4-C5-O6 80°; O4-C5-O6-C7 -170°; C5-O6-C7-O8 -6°; O6-C7-N9-C10 -174°", "relative_energy_kj_per_mol": 8.54}

CC(=O)OCOC(=O)NCN

{"conformer": "1", "shape": "C1-C2-O4-C5 -176°; C2-O4-C5-O6 81°; O4-C5-O6-C7 84°; C5-O6-C7-O8 7°; O6-C7-N9-C10 -173°", "relative_energy_kj_per_mol": 0.00}
{"conformer": "2", "shape": "C1-C2-O4-C5 180°; C2-O4-C5-O6 70°; O4-C5-O6-C7 78°; C5-O6-C7-O8 8°; O6-C7-N9-C10 4°", "relative_energy_kj_per_mol": 4.38}
{"conformer": "3", "shape": "C1-C2-O4-C5 -177°; C2-O4-C5-O6 80°; O4-C5-O6-C7 82°; C5-O6-C7-O8 6°; O6-C7-N9-C10 169°", "relative_energy_kj_per_mol": 5.14}
{"conformer": "4", "shape": "C1-C2-O4-C5 178°; C2-O4-C5-O6 179°; O4-C5-O6-C7 84°; C5-O6-C7-O8 4°; O6-C7-N9-C10 -168°", "relative_energy_kj_per_mol": 9.58}

CC(=O)OCOC(=O)NCN(C)C

{"conformer": "1", "shape": "C1-C2-O4-C5 -178°; C2-O4-C5-O6 82°; O4-C5-O6-C7 87°; C5-O6-C7-O8 6°; O6-C7-N9-C10 -175°", "relative_energy_kj_per_mol": 0.00}
{"conformer": "2", "shape": "C1-C2-O4-C5 177°; C2-O4-C5-O6 -81°; O4-C5-O6-C7 -83°; C5-O6-C7-O8 -7°; O6-C7-N9-C10 -173°", "relative_energy_kj_per_mol": 1.95}
{"conformer": "3", "shape": "C1-C2-O4-C5 178°; C2-O4-C5-O6 -176°; O4-C5-O6-C7 83°; C5-O6-C7-O8 5°; O6-C7-N9-C10 -177°", "relative_energy_kj_per_mol": 4.32}
{"conformer": "4", "shape": "C1-C2-O4-C5 -176°; C2-O4-C5-O6 174°; O4-C5-O6-C7 -81°; C5-O6-C7-O8 -6°; O6-C7-N9-C10 -171°", "relative_energy_kj_per_mol": 5.79}
{"conformer": "5", "shape": "C1-C2-O4-C5 -177°; C2-O4-C5-O6 79°; O4-C5-O6-C7 86°; C5-O6-C7-O8 6°; O6-C7-N9-C10 -9°", "relative_energy_kj_per_mol": 8.84}

CC(=O)OCOC(=O)NCO

{"conformer": "1", "shape": "C1-C2-O4-C5 178°; C2-O4-C5-O6 -82°; O4-C5-O6-C7 -85°; C5-O6-C7-O8 -4°; O6-C7-N9-C10 170°", "relative_energy_kj_per_mol": 0.00}
{"conformer": "2", "shape": "C1-C2-O4-C5 179°; C2-O4-C5-O6 65°; O4-C5-O6-C7 73°; C5-O6-C7-O8 14°; O6-C7-N9-C10 14°; hydrogen bond O11-H···O3 2.21 Å", "relative_energy_kj_per_mol": 1.60}
{"conformer": "3", "shape": "C1-C2-O4-C5 178°; C2-O4-C5-O6 65°; O4-C5-O6-C7 74°; C5-O6-C7-O8 14°; O6-C7-N9-C10 14°; hydrogen bond O11-H···O3 2.19 Å", "relative_energy_kj_per_mol": 1.74}
{"conformer": "4", "shape": "C1-C2-O4-C5 176°; C2-O4-C5-O6 -177°; O4-C5-O6-C7 80°; C5-O6-C7-O8 6°; O6-C7-N9-C10 172°", "relative_energy_kj_per_mol": 4.15}